# Computed reaction thermochemistry (gas phase, 298.15 K, ±3 kJ/mol)

reaction: type | heat of reaction (kJ/mol)
- OOCc1ccccc1 + methane, C → methyl hydroperoxide, COO + toluene, Cc1ccccc1: exchange of groups with methane | 20.4
- OOCc1ccccc1 + chlorine, ClCl → OOC(Cl)c1ccccc1 + hydrogen chloride, Cl: chlorination of a saturated carbon | -134.5
- OOCc1ccccc1 + hydrogen, [H][H] → benzyl alcohol, OCc1ccccc1 + water, O: reduction of the hydroperoxide with hydrogen | -313.7
- OOCc1ccccc1 + chlorine, ClCl → OOCc1ccc(Cl)cc1 + hydrogen chloride, Cl: chlorination of the aromatic ring | -122.3
- OOCc1ccccc1 + chlorine, ClCl → OOCc1ccccc1Cl + hydrogen chloride, Cl: chlorination of the aromatic ring | -120.9
- OOCc1ccccc1 + nitric acid, O[N+](=O)[O-] → O=[N+]([O-])c1ccc(COO)cc1 + water, O: nitration of the aromatic ring with nitric acid | -125.2
- OOCc1ccccc1 + dimethyl sulfide, CSC → benzyl alcohol, OCc1ccccc1 + dimethyl sulfoxide, CS(C)=O: oxidation of dimethyl sulfide by the hydroperoxide | -186.1
- OOCc1ccccc1 + nitric acid, O[N+](=O)[O-] → O=[N+]([O-])c1cccc(COO)c1 + water, O: nitration of the aromatic ring with nitric acid | -125.0
- O=C(O)C1CC(=O)N(Cc2ccccc2)C1 + chlorine, ClCl → O=C1CC(Cl)(C(=O)O)CN1Cc1ccccc1 + hydrogen chloride, Cl: chlorination of a saturated carbon | -110.3
- O=C(O)C1CC(=O)N(Cc2ccccc2)C1 + methane, C → CC1CC(=O)N(Cc2ccccc2)C1 + formic acid, O=CO: exchange of groups with methane | 32.6
- O=C(O)C1CC(=O)N(Cc2ccccc2)C1 + nitric acid, O[N+](=O)[O-] → O=C(O)C1CC(=O)N(Cc2ccccc2[N+](=O)[O-])C1 + water, O: nitration of the aromatic ring with nitric acid | -118.0
- O=C(O)C1CC(=O)N(Cc2ccccc2)C1 → O=C1CCCN1Cc1ccccc1 + carbon dioxide, O=C=O: loss of carbon dioxide | -27.9
- O=C(O)C1CC(=O)N(Cc2ccccc2)C1 + methanol, CO → COC(=O)C1CC(=O)N(Cc2ccccc2)C1 + water, O: esterification with methanol | -23.1
- O=C(O)C1CC(=O)N(Cc2ccccc2)C1 + chlorine, ClCl → O=C(O)C1CC(=O)N(Cc2ccccc2Cl)C1 + hydrogen chloride, Cl: chlorination of the aromatic ring | -124.2
- O=C(O)C1CC(=O)N(Cc2ccccc2)C1 + chlorine, ClCl → O=C(O)C1CC(=O)N(Cc2cccc(Cl)c2)C1 + hydrogen chloride, Cl: chlorination of the aromatic ring | -123.1
- CCCC(O)(O)C1CCC1 + chlorine, ClCl → CC(Cl)CC(O)(O)C1CCC1 + hydrogen chloride, Cl: chlorination of a saturated carbon | -136.6
- CCCC(O)(O)C1CCC1 → CCC=C(O)C1CCC1 + water, O: loss of water | 66.6
- CCCC(O)(O)C1CCC1 → CCCC(O)=C1CCC1 + water, O: loss of water | 69.6
- CCCC(O)(O)C1CCC1 + hydrogen, [H][H] → CCCCC(O)(O)CCC: opening of the four-membered ring with hydrogen | -138.9
- CCCC(O)(O)C1CCC1 + hydrogen, [H][H] → CCCC(O)(O)C(C)CC: opening of the four-membered ring with hydrogen | -139.6
- CCCC(O)(O)C1CCC1 + methane, C → ethane, CC + CCC(O)(O)C1CCC1: exchange of groups with methane | 10.7
- CCCC(O)(O)C1CCC1 + chlorine, ClCl → CCCC(O)(O)C1(Cl)CCC1 + hydrogen chloride, Cl: chlorination of a saturated carbon | -127.5
- NC(=O)c1cc(C(=O)O)ccn1 + methanol, CO → COC(=O)c1ccnc(C(N)=O)c1 + water, O: esterification with methanol | -23.0
- NC(=O)c1cc(C(=O)O)ccn1 + chlorine, ClCl → NC(=O)c1nccc(C(=O)O)c1Cl + hydrogen chloride, Cl: chlorination of the aromatic ring | -69.8
- NC(=O)c1cc(C(=O)O)ccn1 + nitric acid, O[N+](=O)[O-] → NC(=O)c1cc(C(=O)O)cc([N+](=O)[O-])n1 + water, O: nitration of the aromatic ring with nitric acid | -112.4
- NC(=O)c1cc(C(=O)O)ccn1 + water, O → ammonia, N + O=C(O)c1ccnc(C(=O)O)c1: hydrolysis of the C(=O)-N bond | 16.8
- NC(=O)c1cc(C(=O)O)ccn1 + methylamine, CN → CNC(=O)c1ccnc(C(N)=O)c1 + water, O: condensation of the acid with methylamine | -32.0
- NC(=O)c1cc(C(=O)O)ccn1 + methane, C → Cc1ccnc(C(N)=O)c1 + formic acid, O=CO: exchange of groups with methane | 28.0
- NC(=O)c1cc(C(=O)O)ccn1 → 2-carbamoylpyridine, NC(=O)c1ccccn1 + carbon dioxide, O=C=O: loss of carbon dioxide | -25.6